Geometry (computed, isolated molecules, Å, at the energy minimum)

31
C13H15NO2
C -2.243 -2.424 -0.354
H -0.775 -3.448 0.714
C -0.883 1.268 -2.118
H -0.048 -1.198 1.589
H -2.874 -3.296 -0.445
C -0.494 0.077 -1.524
C -0.517 -0.079 -0.135
O -2.070 4.478 -1.180
C -0.944 0.991 0.651
C -1.077 -2.497 0.286
H -0.962 0.884 1.727
C -0.095 -1.375 0.509
H 1.547 -2.753 0.572
C 2.531 -0.525 1.856
C 1.310 -1.812 0.069
H 2.472 0.786 3.506
H 1.308 -2.025 -1.002
H -0.870 1.401 -3.188
N -1.713 3.574 -1.920
C -1.338 2.193 0.078
H 2.786 -1.383 2.471
H -2.599 -1.504 -0.795
H 2.177 0.160 -0.126
C 2.394 -0.779 0.387
H -0.175 -0.744 -2.151
C -1.299 2.310 -1.302
O -1.675 3.647 -3.140
H -1.670 3.027 0.676
C 2.354 0.660 2.439
H 2.096 1.536 1.858
H 3.344 -1.147 -0.006

Structure: C=CCC[C@H](C=C)c1ccc([N+](=O)[O-])cc1

29
C13H16
H 2.476 -1.159 0.881
H 3.238 -0.787 -1.625
H 0.317 -1.684 -1.223
C 1.433 -1.162 0.551
C 1.103 0.727 2.139
H -0.255 2.044 -0.962
H -4.298 0.639 -0.798
H 0.903 -1.852 1.211
H 0.623 -0.193 -3.100
C -3.265 0.559 -0.492
H 1.436 0.911 0.067
C -1.543 -0.544 0.786
H -2.615 2.238 -1.660
H 0.477 1.540 3.971
H 2.318 0.418 -3.516
C 2.173 -0.842 -1.831
C 0.193 1.220 2.979
C -2.871 -0.442 0.391
C -2.320 1.455 -0.975
C -0.990 1.347 -0.579
H 1.716 -2.702 -0.911
C 1.681 -0.170 -2.871
H -3.600 -1.143 0.774
C -0.583 0.349 0.304
H -1.252 -1.320 1.481
C 0.863 0.253 0.729
H -0.846 1.319 2.698
H 2.134 0.652 2.471
C 1.356 -1.670 -0.890

Structure: C=CCC[C@H](C=C)c1ccccc1